**Isomers (calculated, isolated molecules, 298.15 K, from a machine-learned potential, ±1 kJ/mol)**

C15H17ClN2O2

isomer: enthalpy above the lowest of these (kJ/mol)
COC(=O)c1ccnc(C#C[C@H]2CCCC[C@@H](Cl)C2)n1: 1
COC(=O)c1ccnc(C#C[C@H]2CCCC[C@H](Cl)C2)n1: 0

C11H13ClSi

[SiH3]/C=C\[C@H]1C[C@@H]1c1ccc(Cl)cc1: 5
[SiH3]/C=C/[C@H]1C[C@H]1c1ccc(Cl)cc1: 0
[SiH3]/C=C/[C@H]1C[C@@H]1c1ccc(Cl)cc1: 1
[SiH3]/C=C\[C@H]1C[C@H]1c1ccc(Cl)cc1: 7

C9H15F3O

CCO[C@H]1CCCC[C@H]1C(F)(F)F: 0
CCO[C@H]1CCCC[C@@H]1C(F)(F)F: 2

C6H9BF2O2

OB(O)/C=C(/C(F)F)C1CC1: 1
OB(O)/C=C(\C(F)F)C1CC1: 0

C10H12ClF3O2S

C#C[C@]1(CCO)C[C@](Cl)(OC(F)(F)F)CCS1: 0
C#C[C@]1(CCO)C[C@@](Cl)(OC(F)(F)F)CCS1: 5

C5H9ClFN

CN(/C=C\Cl)CCF: 6
CN(/C=C/Cl)CCF: 0

C11H24N4O5S

CC(=O)NCC(C)(C)[C@]1(NCNO)C[C@@H](S(N)(=O)=O)CO1: 2
CC(=O)NCC(C)(C)[C@]1(NCNO)C[C@H](S(N)(=O)=O)CO1: 0

C8H13NO2S

NC(=O)[C@H]1C[C@@H]2CSCO[C@H]2C1: 12
NC(=O)[C@H]1C[C@@H]2CSCO[C@@H]2C1: 3
NC(=O)[C@H]1C[C@H]2CSCO[C@@H]2C1: 10
NC(=O)[C@H]1C[C@H]2CSCO[C@H]2C1: 0